Calculated isomers (isolated molecules, 298.15 K, machine-learned potential, ±1.1 kJ/mol)

C9H15F

| isomer | relative enthalpy (kJ/mol) |
| --- | --- |
| F[C@@H]1C[C@@H]2CCCC[C@@H]2C1 | 3 |
| FC1C[C@H]2CCCC[C@@H]2C1 | 0 |
| F[C@H]1C[C@@H]2CCCC[C@@H]2C1 | 3 |

C14H20FN3OS

| isomer | relative enthalpy (kJ/mol) |
| --- | --- |
| CN[C@H]1N[C@H]2CSCC[C@@H]2C[C@H]1Oc1ccncc1F | 0 |
| CN[C@H]1N[C@@H]2CSCC[C@H]2C[C@@H]1Oc1ccncc1F | 11 |
| CN[C@H]1N[C@@H]2CSCC[C@H]2C[C@H]1Oc1ccncc1F | 0 |
| CN[C@H]1N[C@H]2CSCC[C@H]2C[C@H]1Oc1ccncc1F | 16 |

C8H11F3N2O3

| isomer | relative enthalpy (kJ/mol) |
| --- | --- |
| O=C(O)N1CN[C@H]2CC[C@H]2[C@@H]1OC(F)(F)F | 0 |
| O=C(O)N1CN[C@H]2CC[C@@H]2[C@@H]1OC(F)(F)F | 34 |
| O=C(O)N1CN[C@H]2CC[C@@H]2[C@H]1OC(F)(F)F | 35 |
| O=C(O)N1CN[C@H]2CC[C@H]2[C@H]1OC(F)(F)F | 1 |